**Geometry and vibrations (computed, gas phase, Å, at the energy minimum)**

CC(=O)/C=N/CC#N, C5H6N2O

Frequencies (harmonic, cm-1): 38, 82, 106, 146, 190, 258, 348, 356, 459, 548, 552, 625, 830, 909, 970, 1010, 1022, 1059, 1078, 1251, 1284, 1341, 1385, 1406, 1467, 1474, 1480, 1700, 1761, 2306, 3024, 3056, 3060, 3097, 3132, 3176
Zero-point energy: 275.1 kJ/mol
Entropy at 298.15 K (vibrations below 60 cm^-1 counted as 60): 387.2 J/(mol K)
Rotational constants (GHz): 5.709, 0.878, 0.820

14
C5H6N2O
C -2.8022 -0.7316 0.1294
C 0.2141 0.5928 -0.5833
C 2.1832 -0.6403 0.5151
C 1.6832 0.2929 -0.5441
H -2.1857 1.0897 -0.6989
N -0.5665 0.1056 0.2905
N -3.4654 -1.6759 0.0764
H 1.9330 -0.2492 1.4997
H -0.1063 1.2458 -1.4001
C -1.9699 0.4745 0.1797
H -2.2458 1.0360 1.0721
H 3.2563 -0.7593 0.4119
O 2.3927 0.8205 -1.3740
H 1.6795 -1.6015 0.4257

CC(=O)/C=N\CC#N, C5H6N2O

Frequencies (harmonic, cm-1): 11, 102, 129, 131, 228, 304, 331, 357, 434, 545, 584, 693, 836, 853, 959, 988, 993, 1009, 1051, 1211, 1257, 1364, 1396, 1411, 1429, 1472, 1481, 1678, 1765, 2306, 3044, 3066, 3110, 3113, 3118, 3173
Zero-point energy: 274.7 kJ/mol
Entropy at 298.15 K (vibrations below 60 cm^-1 counted as 60): 380.8 J/(mol K)
Rotational constants (GHz): 7.786, 0.928, 0.838

14
C5H6N2O
H 1.1650 1.0628 -1.3642
H -1.8689 0.1862 0.6116
C -0.1513 -0.5760 2.4866
H -0.8700 -1.3963 2.5042
H 0.9116 -0.6257 -1.7178
O 1.3862 -0.3509 0.6706
C 0.4506 0.3588 -1.7894
C 0.2431 -0.2766 1.0689
H 0.7268 -0.8391 3.0661
N -0.8244 0.4086 -1.0857
C -0.8844 0.1284 0.1532
N 0.1177 0.9408 -4.3251
H -0.6447 0.2914 2.9260
C 0.2428 0.6874 -3.2050

CC(=O)/C=N/CCC#N, C6H8N2O

Frequencies (harmonic, cm-1): 31, 48, 106, 126, 142, 180, 227, 354, 370, 381, 517, 548, 556, 606, 835, 844, 881, 942, 1019, 1032, 1058, 1074, 1105, 1234, 1262, 1287, 1347, 1367, 1393, 1404, 1468, 1472, 1475, 1504, 1700, 1759, 2300, 3014, 3057, 3058, 3076, 3100, 3129, 3130, 3174
Zero-point energy: 351.0 kJ/mol
Entropy at 298.15 K (vibrations below 60 cm^-1 counted as 60): 413.5 J/(mol K)
Rotational constants (GHz): 2.856, 0.845, 0.772

17
C6H8N2O
C -1.1992 -0.3027 2.4364
H -1.1151 1.5089 -0.5910
H 2.2989 -0.5199 -2.4839
N 0.4520 0.3733 0.1917
C 1.2686 0.6348 -0.9766
H -1.0652 -1.2938 2.0046
N -0.5525 -1.8572 -2.5292
C -1.6320 0.6538 1.3673
C 1.6206 -0.6920 -1.6498
H 2.1948 1.1017 -0.6436
H -1.9505 -0.3299 3.2185
H 2.1148 -1.3480 -0.9352
C 0.4201 -1.3617 -2.1492
H 0.7748 1.2998 -1.6921
C -0.7117 0.8793 0.2069
H -0.2335 -0.0012 2.8377
O -2.6852 1.2549 1.3874